## Electron affinities of radicals, computed (gas phase, 298.15 K, ±0.02 eV)

| radical | anion | electron affinity (eV) |
| --- | --- | --- |
| CCC([NH])C[N+](=O)[O-] | CCC([NH-])C[N+](=O)[O-] | 1.670 |